# Bonds broken and formed (calculated, gas phase, 298.15 K, bond dissociation enthalpies in kJ/mol, ±2 kJ/mol)

C=CCCNC(=O)C(C)N + hydrogen sulfide, S -> methanethiol, CS + C=CCCNC(=O)CN
Broken: C-C in C=CCCNC(=O)C(C)N 310.5, S-H in hydrogen sulfide, S 380.5
Formed: C-S in methanethiol, CS 311.1, C-H in C=CCCNC(=O)CN 348.9
ΔH = 691.0 - 660.0 = 31.0 kJ/mol

CC(C)(C)CC(=O)c1ccccc1 + chlorine, ClCl -> CC(C)(C)CC(=O)c1cccc(Cl)c1 + hydrogen chloride, Cl
Broken: C-H in CC(C)(C)CC(=O)c1ccccc1 471.2, Cl-Cl in chlorine, ClCl 242.0
Formed: C-Cl in CC(C)(C)CC(=O)c1cccc(Cl)c1 403.8, H-Cl in hydrogen chloride, Cl 431.1
ΔH = 713.2 - 834.9 = -121.7 kJ/mol

CS(=O)(=O)CC(O)(C#N)C(F)(F)F + water, O -> CS(=O)(=O)CO + N#CC(O)C(F)(F)F
Broken: C-C in CS(=O)(=O)CC(O)(C#N)C(F)(F)F 344.7, O-H in water, O 496.4
Formed: C-O in CS(=O)(=O)CO 406.3, C-H in N#CC(O)C(F)(F)F 372.5
ΔH = 841.1 - 778.8 = 62.3 kJ/mol